A distorted molecule, calculated positions (Å), displacements from the relaxed shape (Å), forces (eV/Å, ±0.009) and work on the way back, half of force times distance (eV). Atoms in the order of the SMILES, hydrogens last

C=C[C@@H](S/C=C\CC(=O)O)c1ccc(C#N)cc1

atom x y z dx dy dz Fx Fy Fz work
C1 2.431 1.959 -1.462 -0.060 0.059 -0.029 -0.988 -1.373 -3.313 -0.037
C2 1.395 1.015 -1.757 -0.089 -0.030 -0.146 8.106 4.474 12.216 1.320
C3 0.966 0.225 -0.585 0.029 0.043 -0.066 -0.429 -1.337 0.820 0.062
S4 -0.764 0.720 -0.182 0.029 0.070 -0.063 -1.219 -1.639 0.265 0.083
C5 -0.582 2.249 0.545 -0.044 -0.036 0.091 1.705 1.613 -0.803 0.103
C6 -1.318 2.904 1.468 0.011 0.018 0.120 0.671 -7.952 -3.656 0.287
C7 -2.355 2.199 2.093 0.145 -0.039 0.086 -7.009 3.305 0.345 0.558
C8 -2.793 2.867 3.427 -0.058 0.114 0.024 -1.735 -9.680 -3.203 0.540
O9 -2.117 3.655 3.853 0.037 -0.008 -0.078 2.662 6.449 4.160 0.139
O10 -3.724 1.970 4.106 -0.006 -0.093 0.092 0.935 3.045 -0.472 0.166
C11 0.906 -1.318 -1.030 -0.011 -0.040 -0.138 3.285 3.744 7.012 0.577
C12 1.681 -2.189 -0.071 0.015 0.006 0.088 -2.687 -3.329 -5.904 0.290
C13 1.649 -3.600 -0.565 -0.022 -0.060 -0.066 3.699 4.956 7.241 0.428
C14 0.868 -3.923 -1.570 -0.047 0.056 0.016 0.792 -4.940 -1.453 0.169
C15 0.977 -5.310 -1.956 0.064 0.058 -0.014 -0.833 0.114 0.018 0.023
N16 0.879 -6.427 -2.220 -0.032 0.063 0.011 0.271 -0.709 -0.236 0.028
C17 0.171 -3.152 -2.333 0.014 -0.083 -0.008 -0.584 9.070 1.895 0.388
C18 0.146 -1.598 -2.042 -0.016 0.130 -0.064 -1.133 -7.008 -2.729 0.359
H19 2.908 2.495 -2.374 0.050 -0.013 -0.127 -0.974 -0.690 1.770 0.132
H20 2.986 2.070 -0.517 0.012 0.064 -0.046 -0.793 -0.246 -0.417 0.003
H21 1.083 0.935 -2.603 0.076 -0.018 -0.023 -3.912 -1.156 -9.567 0.028
H22 1.546 0.383 0.433 0.017 0.069 0.047 -0.724 -0.285 -2.468 0.074
H23 0.249 2.736 0.004 -0.038 -0.081 0.007 -0.392 0.367 0.642 0.005
H24 -1.096 3.791 1.632 0.026 -0.123 0.017 1.768 7.910 1.755 0.449
H25 -2.290 1.182 2.061 0.094 0.029 0.010 0.227 -2.713 0.491 0.026
H26 -3.437 2.408 1.541 -0.013 -0.007 0.093 2.303 -0.639 0.456 -0.008
H27 -3.938 2.499 4.894 -0.119 0.043 0.004 -0.135 -0.584 0.032 0.004
H28 2.256 -1.826 0.733 0.006 0.029 0.048 0.432 0.354 0.643 -0.022
H29 2.253 -4.329 0.025 0.001 -0.079 -0.046 -0.741 0.469 -0.849 -0.001
H30 -0.230 -3.413 -3.172 0.198 0.006 -0.008 -2.630 -1.974 -4.619 0.248
H31 -0.480 -0.968 -2.639 -0.045 0.059 -0.093 0.061 0.383 -0.072 -0.013

Sum of the work: 6.408 eV. Energy above the relaxed shape: 6.401 eV